A distorted molecule, computed forces (eV/Å, ±0.009) and positions (Å). Atoms in the order of the SMILES, hydrogens last

C[C@@H](C=O)C(F)(F)F

Energy above the relaxed shape: 1.95 eV

C1: force (-1.90, 1.79, 2.35); at (-0.72, 1.25, 0.14)
C2: force (-5.56, 1.04, -3.61); at (-0.16, -0.14, 0.30)
C3: force (-3.47, 0.69, -6.17); at (-0.75, -1.06, -0.78)
O4: force (4.91, -1.50, 5.34); at (-1.70, -0.71, -1.68)
C5: force (3.36, -0.79, 3.60); at (1.23, -0.20, 0.24)
F6: force (1.20, 3.01, -4.21); at (1.79, 0.09, -0.84)
F7: force (-0.17, 0.82, -0.21); at (1.80, 0.49, 1.27)
F8: force (0.32, -3.74, 1.33); at (1.66, -1.41, 0.42)
H9: force (0.72, 0.11, -1.49); at (-0.40, 1.78, -0.70)
H10: force (2.24, -1.01, 0.32); at (-1.89, 1.40, 0.11)
H11: force (-0.59, -0.65, -0.55); at (-0.33, 1.88, 0.99)
H12: force (-0.34, -0.68, 2.67); at (-0.54, -0.65, 1.11)
H13: force (-0.71, 0.92, 0.62); at (-0.24, -2.04, -0.99)